**Isomers of C15H15NO3, calculated (gas phase, 298.15 K, ±3 kJ/mol)**

isomer	ΔH relative to the lowest isomer listed (kJ/mol)
CC(=O)N[C@@H](O)c1cccc(Oc2ccccc2)c1	0.0
COc1cc(Oc2ccccc2)ccc1NC(C)=O	48.5
O=C[C@@H]1CO[C@H](OCc2ccc3ccccc3n2)C1	81.5
C=Cc1nc(C(=O)OC)cc2cccc(CCO)c12	82.5
O=C(c1cccc2nocc12)[C@@H]1C[C@H]2COC[C@H]2C1	208.3
NC(=O)[C@H]1CO[C@@H](C#C[C@@H]2Cc3ccccc32)OC1	298.7